Conformers of COC(=O)CCc1cccc(F)c1 (computed, isolated molecules, atoms numbered as in the SMILES, hydrogens last, from a machine-learned potential, ±0.004 eV)

conformer: shape | ΔE (eV)
- 1: C1-O2-C3-O4 0°; O2-C3-C5-C6 149°; C3-C5-C6-C7 -71°; C5-C6-C7-C8 -88° | 0.000
- 2: C1-O2-C3-O4 -1°; O2-C3-C5-C6 -136°; C3-C5-C6-C7 66°; C5-C6-C7-C8 85° | 0.003
- 3: C1-O2-C3-O4 0°; O2-C3-C5-C6 179°; C3-C5-C6-C7 180°; C5-C6-C7-C8 -90° | 0.025
- 4: C1-O2-C3-O4 2°; O2-C3-C5-C6 50°; C3-C5-C6-C7 59°; C5-C6-C7-C8 79° | 0.036